Geometry, calculated (gas phase, Å, at the energy minimum)

**C/C(=C/Oc1ccccc1)[Si](C)(C)C, C12H18OSi**

Rotational constants (GHz): 1.250, 0.312, 0.289

32
C/C(=C/Oc1ccccc1)[Si](C)(C)C
H -0.555 2.945 3.217
H -2.045 1.790 -0.617
C 0.885 -3.364 -3.211
C 1.113 0.678 -0.320
C 0.814 1.239 0.851
C -1.542 -0.588 1.606
H -0.889 -1.187 2.242
H 2.436 -3.738 -1.778
H 2.872 1.845 1.107
H 1.063 -4.273 -3.766
H 2.109 0.653 -0.756
Si -0.947 1.179 1.506
H -1.950 1.951 3.627
H -3.104 2.141 0.755
H -1.765 3.225 0.371
O 0.129 0.137 -1.119
C -2.072 2.178 0.401
H -0.321 1.341 3.909
C 1.913 1.925 1.621
H -2.547 -0.627 2.029
C -0.356 -1.319 -2.895
H -1.570 -1.051 0.620
H 2.024 1.494 2.616
C 1.657 -3.061 -2.098
C 0.431 -1.022 -1.785
C -0.127 -2.490 -3.601
C -0.937 1.923 3.222
C 1.433 -1.893 -1.373
H -0.737 -2.718 -4.463
H 2.016 -1.675 -0.490
H -1.131 -0.625 -3.187
H 1.696 2.985 1.760

**C/C(=C/P(C)C)C(=O)O, C6H11O2P**

Rotational constants (GHz): 2.421, 0.871, 0.707

20
C/C(=C/P(C)C)C(=O)O
H -1.137 2.535 1.269
H 0.206 -0.909 -3.308
C 0.902 -1.725 -0.678
O 1.142 -2.665 -1.618
C -0.050 2.565 1.358
H -0.074 -1.087 2.272
H -0.632 1.307 -0.894
C -0.556 -0.767 -2.543
C 0.071 -0.613 -1.188
O 1.347 -1.813 0.442
H 0.352 3.253 0.614
H 0.210 2.953 2.343
C -0.053 0.503 -0.447
P 0.727 0.908 1.147
C -0.323 -0.032 2.328
H 1.697 -3.329 -1.191
H -1.140 0.117 -2.788
H -1.384 0.113 2.129
H -1.208 -1.639 -2.578
H -0.098 0.328 3.332

**C/C(=C\P(C)C)C(N)=O, C6H12NOP**

Rotational constants (GHz): 2.567, 0.686, 0.631

21
C/C(=C\P(C)C)C(N)=O
H 3.456 0.014 1.417
C -2.221 -1.314 -1.257
H -1.737 2.403 -0.873
C -2.268 1.458 -0.975
H 3.101 -0.218 3.094
H -0.930 -0.138 1.109
C 1.449 -0.188 1.915
H 2.764 -0.772 -0.569
H 2.692 0.986 -0.430
C -0.288 -0.035 0.236
O 0.653 -0.329 2.825
C 1.032 -0.041 0.474
N 2.791 -0.165 2.142
H -2.803 1.249 -0.047
H -2.939 -1.273 -2.076
H -2.760 -1.312 -0.309
H -1.657 -2.241 -1.344
H -2.988 1.559 -1.787
C 2.091 0.087 -0.583
P -1.078 0.121 -1.393
H 1.641 0.150 -1.569

**C/C(=C/P(C)C)CCO, C7H15OP**

Rotational constants (GHz): 1.790, 0.927, 0.734

24
C/C(=C/P(C)C)CCO
C 1.917 0.326 -1.860
H -1.592 2.663 -1.738
O -2.088 0.760 -1.089
H -0.153 2.087 0.208
H 2.700 1.083 -1.781
H 1.187 -0.270 3.210
P -0.517 -0.410 1.483
H -0.743 -2.797 0.942
C 0.913 0.495 -0.757
H -0.924 1.300 -2.637
C -1.423 -1.951 1.057
H -0.165 -1.284 3.720
H 1.053 -1.933 2.603
H 1.443 0.462 -2.835
H 0.744 2.568 -1.227
C 0.125 1.776 -0.800
H -1.959 -1.792 0.122
H -2.144 -2.178 1.841
C 0.727 -0.458 0.168
H -2.159 0.943 -0.147
H 1.335 -1.360 0.103
C 0.490 -1.040 2.884
H 2.379 -0.658 -1.836
C -1.149 1.668 -1.636

**C/C(=C/P(C)C)CN, C6H14NP**

Rotational constants (GHz): 2.639, 0.900, 0.830

22
C/C(=C/P(C)C)CN
C 1.535 -1.704 -1.275
H 0.492 1.586 -1.265
P -0.777 0.958 1.030
H -2.837 -0.297 0.709
C 0.808 0.673 -1.773
H -0.539 1.793 3.297
H 1.405 -2.538 -0.588
H 1.830 0.822 -2.129
H 0.080 1.048 -3.649
C 0.045 1.124 2.666
H -2.906 0.695 2.168
H -2.008 -0.836 2.183
H 0.218 -1.333 1.004
H 2.602 -1.492 -1.366
N -0.018 0.336 -2.938
H 1.036 1.557 2.536
C -2.271 0.034 1.579
H -0.992 0.331 -2.664
C 0.803 -0.482 -0.807
H 0.143 0.160 3.168
H 1.180 -1.992 -2.264
C 0.174 -0.443 0.377

**C/C(=C/P(C)C)Cc1ccccc1, C12H17P**

Rotational constants (GHz): 1.354, 0.367, 0.318

30
C/C(=C/P(C)C)Cc1ccccc1
H 0.255 2.636 3.348
C -0.342 -0.037 -1.771
C -0.706 -0.739 -2.917
C 0.023 1.689 2.860
H -3.134 1.873 -1.449
C 2.673 0.873 3.094
H 2.945 1.810 3.579
C -2.457 1.137 -1.862
H -3.767 0.606 -3.481
H -0.874 1.827 2.258
H 1.470 0.654 -0.868
H 1.069 -3.046 -0.493
H -2.200 -1.063 -4.423
H -0.956 1.456 -0.360
H -0.023 -1.468 -3.334
H -0.176 0.936 3.624
H 3.570 0.447 2.648
C -2.813 0.427 -3.006
C -1.934 -0.510 -3.533
H -0.604 -2.517 -0.523
C 0.971 -0.293 -1.070
H 2.287 0.182 3.846
H 0.152 -2.950 1.020
H 1.617 -0.881 -1.727
H 0.737 -1.135 2.300
C 0.766 -1.049 0.219
C 0.933 -0.503 1.434
P 1.432 1.206 1.778
C 0.319 -2.472 0.057
C -1.232 0.904 -1.250